Computed enthalpies of homolysis (isolated molecules, 298.15 K, machine-learned potential, ±0.5 kcal/mol)

**CC(C)(C)C1CCCC(OP(=O)(O)O)C1**

| bond | radicals formed | enthalpy of homolysis (kcal/mol) |
| --- | --- | --- |
| C-C | [CH3] + C[C](C)C1CCCC(OP(=O)(O)O)C1 | 85.9 |
| C-C | C[C](C)C + O=P(O)(O)OC1C[CH]CCC1 | 83.5 |
| C-O | CC(C)(C)C1C[CH]CCC1 + [O]P(=O)(O)O | 96.4 |
| O-P | CC(C)(C)C1CCCC([O])C1 + O=[P](O)O | 114.5 |
| O-P | CC(C)(C)C1CCCC(O[P](=O)O)C1 + [OH] | 123.1 |
| C-H | [CH2]C(C)(C)C1CCCC(OP(=O)(O)O)C1 + [H] | 101.7 |
| C-H | CC(C)(C)[C]1CCCC(OP(=O)(O)O)C1 + [H] | 97.0 |
| C-H | CC(C)(C)C1[CH]CCC(OP(=O)(O)O)C1 + [H] | 98.8 |
| C-H | CC(C)(C)C1C[CH]CC(OP(=O)(O)O)C1 + [H] | 98.9 |
| C-H | CC(C)(C)C1CC[CH]C(OP(=O)(O)O)C1 + [H] | 100.7 |
| C-H | CC(C)(C)C1CCC[C](OP(=O)(O)O)C1 + [H] | 98.0 |
| O-H | CC(C)(C)C1CCCC(OP([O])(=O)O)C1 + [H] | 113.8 |
| C-H | CC(C)(C)C1[CH]C(OP(=O)(O)O)CCC1 + [H] | 99.1 |

**CNS(=O)(=O)CF**

| bond | radicals formed | enthalpy of homolysis (kcal/mol) |
| --- | --- | --- |
| C-N | [CH3] + [NH]S(=O)(=O)CF | 90.8 |
| N-S | C[NH] + O=[S](=O)CF | 76.2 |
| C-S | CN[S](=O)=O + [CH2]F | 70.2 |
| C-F | [CH2]S(=O)(=O)NC + [F] | 109.3 |
| C-H | [CH2]NS(=O)(=O)CF + [H] | 95.7 |
| N-H | C[N]S(=O)(=O)CF + [H] | 101.6 |
| C-H | CNS(=O)(=O)[CH]F + [H] | 100.4 |